## Reaction enthalpies from bond strengths (calculated, isolated molecules, 298.15 K, bond dissociation enthalpies in kJ/mol, machine-learned potential, ±2 kJ/mol)

Cc1cc(C=O)no1 + CCl -> CCc1cc(C=O)no1 + Cl
Broken: C-H in Cc1cc(C=O)no1 379, C-Cl in CCl 350
Formed: C-C in CCc1cc(C=O)no1 328, H-Cl in Cl 431
ΔH = 729 - 759 = -30 kJ/mol

Nc1cccc(C=CC(F)(F)F)c1 + Cl -> Nc1cc(C=CC(F)(F)F)ccc1Cl + [H][H]
Broken: C-H in Nc1cccc(C=CC(F)(F)F)c1 475, Cl-H in Cl 431
Formed: C-Cl in Nc1cc(C=CC(F)(F)F)ccc1Cl 413, H-H in [H][H] 435
ΔH = 906 - 848 = 58 kJ/mol